**Calculated deprotonation enthalpies (gas phase, 298.15 K, ±2 kJ/mol)**

**CC(=O)Nc1cc(C(=O)O)[nH]n1**

ion formed: atom; deprotonation enthalpy (kJ/mol)
CC(=O)Nc1cc(C(=O)[O-])[nH]n1: O; 1379
CC(=O)Nc1cc(C(=O)O)[n-]n1: N; 1408
CC(=O)[N-]c1cc(C(=O)O)[nH]n1: N; 1444
[CH2-]C(=O)Nc1cc(C(=O)O)[nH]n1: C; 1527

**COC(O)CCO**

COC([O-])CCO: O; 1476

**CC(=O)NCC(=O)CC(=O)N=[N+]=[N-]**

CC(=O)NCC(=O)[CH-]C(=O)N=[N+]=[N-]: C; 1347
CC(=O)N[CH-]C(=O)CC(=O)N=[N+]=[N-]: C; 1433
CC(=O)[N-]CC(=O)CC(=O)N=[N+]=[N-]: N; 1439
[CH2-]C(=O)NCC(=O)CC(=O)N=[N+]=[N-]: C; 1513

**COC(=O)C#CC12NCNC1CC2Cl**

COC(=O)C#CC12[N-]CNC1CC2Cl: N; 1528

**Cc1oc(C(=O)O)cc1S(C)(=O)=O**

Cc1oc(C(=O)[O-])cc1S(C)(=O)=O: O; 1383
[CH2-]S(=O)(=O)c1cc(C(=O)O)oc1C: C; 1494

**ON=Cc1ncsn1**

[O-]N=Cc1ncsn1: O; 1456